Calculated conformers (gas phase, atoms numbered as in the SMILES, hydrogens last, ±0.004 eV)

CC(C)(C)[C@@]12CCNCN(C(N)=O)[C@@H]1NC[C@H]2O:

conformer	shape	relative energy (eV)
1	C1-C2-C5-C6 72°; C9-N10-C11-N12 0°; N10-C11-N12-H35 35°; C16-C17-O18-H42 40°; hydrogen bond N12-H···N8 2.18 Å	0.000
2	C1-C2-C5-C6 39°; C9-N10-C11-N12 -172°; N10-C11-N12-H35 -28°; C16-C17-O18-H42 -147°; hydrogen bond N12-H···N15 1.99 Å	0.031
3	C1-C2-C5-C6 72°; C9-N10-C11-N12 -159°; N10-C11-N12-H35 172°; C16-C17-O18-H42 -174°	0.084
4	C1-C2-C5-C6 159°; C9-N10-C11-N12 18°; N10-C11-N12-H35 166°; C16-C17-O18-H42 -85°	0.159
5	C1-C2-C5-C6 -48°; C9-N10-C11-N12 8°; N10-C11-N12-H35 -170°; C16-C17-O18-H42 43°; hydrogen bond N15-H···N8 2.13 Å	0.218

CC(C)(C)[C@@]12CCNCN(C(N)=O)[C@H]1NC[C@@H]2O:

conformer	shape	relative energy (eV)
1	C1-C2-C5-C6 51°; C9-N10-C11-N12 -176°; N10-C11-N12-H35 20°; C16-C17-O18-H42 63°; hydrogen bond N12-H···N15 1.96 Å	0.000
2	C1-C2-C5-C6 -73°; C9-N10-C11-N12 173°; N10-C11-N12-H35 21°; C16-C17-O18-H42 172°; hydrogen bond N12-H···N15 1.92 Å	0.058
3	C1-C2-C5-C6 65°; C9-N10-C11-N12 -171°; N10-C11-N12-H35 -166°; C16-C17-O18-H42 -57°; hydrogen bond N12-H···N15 2.00 Å	0.063
4	C1-C2-C5-C6 -72°; C9-N10-C11-N12 174°; N10-C11-N12-H35 165°; C16-C17-O18-H42 61°; hydrogen bond N12-H···N15 1.92 Å	0.098